Geometry (computed, isolated molecules, Å, at the energy minimum):

45
C17H23N3O2
H 4.179 1.143 0.647
C -1.697 -1.190 2.048
H -0.844 -0.081 3.695
N 2.228 1.461 -1.970
C -3.027 -2.917 0.657
H 4.724 0.365 -1.621
H -2.494 -0.622 4.014
C 2.339 1.264 -0.516
C 3.774 1.689 -0.201
H -0.943 -1.951 2.227
C -0.673 -0.495 -0.298
C -1.477 2.115 0.396
N 0.129 0.405 -2.452
O -2.231 -4.040 0.978
N -0.247 -2.249 -1.918
H 1.601 1.851 0.025
O 0.116 -2.676 0.262
C -1.827 -0.231 3.246
C 1.280 0.893 -2.752
H -3.788 -1.108 1.506
C 4.524 1.431 -1.505
H 3.649 1.422 -3.524
H -2.001 1.964 3.223
H -1.309 -3.784 0.844
H 3.535 2.964 -2.666
C -1.682 1.061 1.274
C -3.043 -1.871 1.760
C -2.307 1.095 2.642
C -1.292 -0.237 0.934
H -0.308 -1.532 -2.626
C 3.508 1.879 -2.545
H -3.397 1.123 2.564
H -1.783 3.120 0.658
H -4.040 -3.292 0.511
H 0.117 -3.159 -2.141
H 1.568 0.845 -3.799
C -0.862 1.871 -0.823
H 3.803 2.753 0.036
H 2.171 0.212 -0.280
H 5.465 1.971 -1.576
H -0.683 2.675 -1.524
H -3.377 -2.361 2.677
C -0.444 0.585 -1.175
H -2.712 -2.470 -0.293
C -0.219 -1.888 -0.619

Structure: NC(=O)c1c(/N=C\N2CCCC2)ccc2c1[C@H](CCO)CC2